## Computed conformers (gas phase, atoms numbered as in the SMILES, hydrogens last, from a machine-learned potential, ±0.1 kcal/mol)

### Cc1cc(B(O)O)n(C(C)(C)C)c1O

conformer	shape	energy above the lowest (kcal/mol)
1	C3-C4-B5-O6 45°; C4-B5-O6-H19 10°; C4-B5-O7-H20 175°; C4-N8-C9-C10 111°; N8-C13-O14-H30 178°	0.00
2	C3-C4-B5-O6 143°; C4-B5-O6-H19 -177°; C4-B5-O7-H20 -10°; C4-N8-C9-C10 80°; N8-C13-O14-H30 -180°	0.06
3	C3-C4-B5-O6 60°; C4-B5-O6-H19 9°; C4-B5-O7-H20 3°; C4-N8-C9-C10 -13°; N8-C13-O14-H30 176°	2.08

### CC(=O)N/C=N/C(=O)CCN

conformer	shape	energy above the lowest (kcal/mol)
1	C1-C2-N4-C5 -178°; C2-N4-C5-N6 -178°; C5-N6-C7-O8 29°; N6-C7-C9-C10 179°; C7-C9-C10-N11 67°	0.00
2	C1-C2-N4-C5 0°; C2-N4-C5-N6 178°; C5-N6-C7-O8 -27°; N6-C7-C9-C10 -177°; C7-C9-C10-N11 65°	0.16
3	C1-C2-N4-C5 -1°; C2-N4-C5-N6 -177°; C5-N6-C7-O8 43°; N6-C7-C9-C10 55°; C7-C9-C10-N11 53°	0.87
4	C1-C2-N4-C5 180°; C2-N4-C5-N6 180°; C5-N6-C7-O8 -3°; N6-C7-C9-C10 177°; C7-C9-C10-N11 -64°	0.89
5	C1-C2-N4-C5 -1°; C2-N4-C5-N6 -180°; C5-N6-C7-O8 2°; N6-C7-C9-C10 180°; C7-C9-C10-N11 -177°	1.94

### CC(=O)N/C=N\C(=O)CCN

conformer	shape	energy above the lowest (kcal/mol)
1	C1-C2-N4-C5 -180°; C2-N4-C5-N6 -179°; C5-N6-C7-O8 -3°; N6-C7-C9-C10 -178°; C7-C9-C10-N11 66°; hydrogen bond N4-H···O8 1.86 Å	0.00
2	C1-C2-N4-C5 -177°; C2-N4-C5-N6 -178°; C5-N6-C7-O8 91°; N6-C7-C9-C10 136°; C7-C9-C10-N11 -66°; hydrogen bond N4-H···N11 2.07 Å	0.57
3	C1-C2-N4-C5 180°; C2-N4-C5-N6 177°; C5-N6-C7-O8 15°; N6-C7-C9-C10 57°; C7-C9-C10-N11 56°; hydrogen bond N4-H···O8 1.88 Å	0.94
4	C1-C2-N4-C5 179°; C2-N4-C5-N6 -179°; C5-N6-C7-O8 -1°; N6-C7-C9-C10 27°; C7-C9-C10-N11 -78°; hydrogen bond N4-H···O8 1.84 Å	1.33
5	C1-C2-N4-C5 179°; C2-N4-C5-N6 176°; C5-N6-C7-O8 15°; N6-C7-C9-C10 137°; C7-C9-C10-N11 -65°; hydrogen bond N4-H···O8 1.87 Å	1.72

### N#CCc1ccc(B(O)O)[nH]1

conformer	shape	energy above the lowest (kcal/mol)
1	C2-C3-C4-C5 157°; C6-C7-B8-O9 0°; C7-B8-O9-H16 0°; C7-B8-O10-H17 180°	0.00
2	C2-C3-C4-C5 158°; C6-C7-B8-O9 1°; C7-B8-O9-H16 -180°; C7-B8-O10-H17 180°	2.82
3	C2-C3-C4-C5 177°; C6-C7-B8-O9 178°; C7-B8-O9-H16 -2°; C7-B8-O10-H17 180°	3.01